Computed bonds broken and formed (gas phase, 298.15 K, bond dissociation enthalpies in kJ/mol, machine-learned potential, ±2 kJ/mol)

CP(C)CCC#N + bromine, BrBr -> CP(C)CBr + N#CCBr: ΔH -5 kJ/mol
  broken: C-C in CP(C)CCC#N 325, Br-Br in bromine, BrBr 192
  formed: C-Br in CP(C)CBr 279, C-Br in N#CCBr 243

Cc1ccc(C(C)C#N)cc1 + hydrogen peroxide, OO -> Cc1ccc(O)cc1 + CC(O)C#N: ΔH -215 kJ/mol
  broken: C-C in Cc1ccc(C(C)C#N)cc1 393, O-O in hydrogen peroxide, OO 210
  formed: C-O in Cc1ccc(O)cc1 465, C-O in CC(O)C#N 353

Cc1ccc(CC(C#N)C(C)(C)C)cc1 + hydrogen chloride, Cl -> Cc1ccc(Cl)cc1 + CC(C#N)C(C)(C)C: ΔH 31 kJ/mol
  broken: C-C in Cc1ccc(CC(C#N)C(C)(C)C)cc1 434, Cl-H in hydrogen chloride, Cl 431
  formed: C-Cl in Cc1ccc(Cl)cc1 407, C-H in CC(C#N)C(C)(C)C 427